Effects of one substituent (computed, gas phase, 298.15 K, ±2 kJ/mol)

**Bond dissociation enthalpy**

substituent	molecule	product	bond dissociation enthalpy (kJ/mol)
trifluoromethyl	O=C(NCC(F)(F)F)OCCO	O=C([N]CC(F)(F)F)OCCO + [H]	461
carbamoyl	NC(=O)CNC(=O)OCCO	NC(=O)C[N]C(=O)OCCO + [H]	458
carboxy	O=C(O)CNC(=O)OCCO	O=C(O)C[N]C(=O)OCCO + [H]	461
acetamido	CC(=O)NCNC(=O)OCCO	CC(=O)NC[N]C(=O)OCCO + [H]	448
benzyl	O=C(NCCc1ccccc1)OCCO	O=C([N]CCc1ccccc1)OCCO + [H]	458
nitro	O=C(NC[N+](=O)[O-])OCCO	O=C([N]C[N+](=O)[O-])OCCO + [H]	469
acetyl	CC(=O)CNC(=O)OCCO	CC(=O)C[N]C(=O)OCCO + [H]	471
cyclopropyl	O=C(NCC1CC1)OCCO	O=C([N]CC1CC1)OCCO + [H]	453
aminomethyl	NCCNC(=O)OCCO	NCC[N]C(=O)OCCO + [H]	451
isopropyl	CC(C)CNC(=O)OCCO	CC(C)C[N]C(=O)OCCO + [H]	452
methylsulfonyl	CS(=O)(=O)CNC(=O)OCCO	CS(=O)(=O)C[N]C(=O)OCCO + [H]	467
amino	NCNC(=O)OCCO	NC[N]C(=O)OCCO + [H]	453
mercapto	O=C(NCS)OCCO	O=C([N]CS)OCCO + [H]	454
methoxycarbonyl	COC(=O)CNC(=O)OCCO	COC(=O)C[N]C(=O)OCCO + [H]	448
acetoxy	CC(=O)OCNC(=O)OCCO	CC(=O)OC[N]C(=O)OCCO + [H]	462
fluoro	O=C(NCF)OCCO	O=C([N]CF)OCCO + [H]	464
ethyl	CCCNC(=O)OCCO	CCC[N]C(=O)OCCO + [H]	453
formyl	O=CCNC(=O)OCCO	O=CC[N]C(=O)OCCO + [H]	466
hydroxymethyl	O=C(NCCO)OCCO	O=C([N]CCO)OCCO + [H]	450
hydroxy	O=C(NCO)OCCO	O=C([N]CO)OCCO + [H]	456
methylthio	CSCNC(=O)OCCO	CSC[N]C(=O)OCCO + [H]	453
methyl	CCNC(=O)OCCO	CC[N]C(=O)OCCO + [H]	454
phenyl	O=C(NCc1ccccc1)OCCO	O=C([N]Cc1ccccc1)OCCO + [H]	449
methoxy	COCNC(=O)OCCO	COC[N]C(=O)OCCO + [H]	464
chloro	O=C(NCCl)OCCO	O=C([N]CCl)OCCO + [H]	461
vinyl	C=CCNC(=O)OCCO	C=CC[N]C(=O)OCCO + [H]	457
tert-butyl	CC(C)(C)CNC(=O)OCCO	CC(C)(C)C[N]C(=O)OCCO + [H]	453
bromo	O=C(NCBr)OCCO	O=C([N]CBr)OCCO + [H]	461
H	CNC(=O)OCCO	C[N]C(=O)OCCO + [H]	455
dimethylamino	CN(C)CNC(=O)OCCO	CN(C)C[N]C(=O)OCCO + [H]	451
cyano	N#CCNC(=O)OCCO	N#CC[N]C(=O)OCCO + [H]	459
ethynyl	C#CCNC(=O)OCCO	C#CC[N]C(=O)OCCO + [H]	457

substituent	molecule	product	bond dissociation enthalpy (kJ/mol)
tert-butyl	CN(C)c1ccc(C(C)(C)C)cc1	CN(C)c1[c]cc(C(C)(C)C)cc1 + [H]	464
methylsulfonyl	CN(C)c1ccc(S(C)(=O)=O)cc1	CN(C)c1[c]cc(S(C)(=O)=O)cc1 + [H]	467
isopropenyl	C=C(C)c1ccc(N(C)C)cc1	C=C(C)c1c[c]c(N(C)C)cc1 + [H]	464
phenyl	CN(C)c1ccc(-c2ccccc2)cc1	CN(C)c1[c]cc(-c2ccccc2)cc1 + [H]	465
dimethylamino	CN(C)c1ccc(N(C)C)cc1	CN(C)c1[c]cc(N(C)C)cc1 + [H]	463
amino	CN(C)c1ccc(N)cc1	CN(C)c1[c]cc(N)cc1 + [H]	465
trifluoromethyl	CN(C)c1ccc(C(F)(F)F)cc1	CN(C)c1[c]cc(C(F)(F)F)cc1 + [H]	468
acetamido	CC(=O)Nc1ccc(N(C)C)cc1	CC(=O)Nc1c[c]c(N(C)C)cc1 + [H]	465
formyl	CN(C)c1ccc(C=O)cc1	CN(C)c1[c]cc(C=O)cc1 + [H]	465
isopropyl	CC(C)c1ccc(N(C)C)cc1	CC(C)c1c[c]c(N(C)C)cc1 + [H]	464
methyl	Cc1ccc(N(C)C)cc1	Cc1c[c]c(N(C)C)cc1 + [H]	464
cyclopropyl	CN(C)c1ccc(C2CC2)cc1	CN(C)c1[c]cc(C2CC2)cc1 + [H]	464
methylthio	CSc1ccc(N(C)C)cc1	CSc1c[c]c(N(C)C)cc1 + [H]	465
hydroxymethyl	CN(C)c1ccc(CO)cc1	CN(C)c1[c]cc(CO)cc1 + [H]	465
ethynyl	C#Cc1ccc(N(C)C)cc1	C#Cc1c[c]c(N(C)C)cc1 + [H]	466
acetoxy	CC(=O)Oc1ccc(N(C)C)cc1	CC(=O)Oc1c[c]c(N(C)C)cc1 + [H]	466
carboxy	CN(C)c1ccc(C(=O)O)cc1	CN(C)c1[c]cc(C(=O)O)cc1 + [H]	467
mercapto	CN(C)c1ccc(S)cc1	CN(C)c1[c]cc(S)cc1 + [H]	465
chloro	CN(C)c1ccc(Cl)cc1	CN(C)c1[c]cc(Cl)cc1 + [H]	466
hydroxy	CN(C)c1ccc(O)cc1	CN(C)c1[c]cc(O)cc1 + [H]	466
benzyl	CN(C)c1ccc(Cc2ccccc2)cc1	CN(C)c1[c]cc(Cc2ccccc2)cc1 + [H]	465
nitro	CN(C)c1ccc([N+](=O)[O-])cc1	CN(C)c1[c]cc([N+](=O)[O-])cc1 + [H]	469
methoxy	COc1ccc(N(C)C)cc1	COc1c[c]c(N(C)C)cc1 + [H]	464
methoxycarbonyl	COC(=O)c1ccc(N(C)C)cc1	COC(=O)c1c[c]c(N(C)C)cc1 + [H]	466
bromo	CN(C)c1ccc(Br)cc1	CN(C)c1[c]cc(Br)cc1 + [H]	466
cyano	CN(C)c1ccc(C#N)cc1	CN(C)c1[c]cc(C#N)cc1 + [H]	468
H	dimethylaminobenzene (CN(C)c1ccccc1)	CN(C)c1[c]cccc1 + [H]	465
phenoxy	CN(C)c1ccc(Oc2ccccc2)cc1	CN(C)c1[c]cc(Oc2ccccc2)cc1 + [H]	466
vinyl	C=Cc1ccc(N(C)C)cc1	C=Cc1c[c]c(N(C)C)cc1 + [H]	466
aminomethyl	CN(C)c1ccc(CN)cc1	CN(C)c1[c]cc(CN)cc1 + [H]	464
fluoro	CN(C)c1ccc(F)cc1	CN(C)c1[c]cc(F)cc1 + [H]	466
acetyl	CC(=O)c1ccc(N(C)C)cc1	CC(=O)c1c[c]c(N(C)C)cc1 + [H]	465
carbamoyl	CN(C)c1ccc(C(N)=O)cc1	CN(C)c1[c]cc(C(N)=O)cc1 + [H]	466
ethyl	CCc1ccc(N(C)C)cc1	CCc1c[c]c(N(C)C)cc1 + [H]	464

**Deprotonation enthalpy**

substituent	molecule	product	deprotonation enthalpy (kJ/mol)
H	COC(=O)C(O)S(C)(=O)=O	COC(=O)C([O-])S(C)(=O)=O	1432
methylsulfonyl	CS(=O)(=O)COC(=O)C(O)S(C)(=O)=O	CS(=O)(=O)COC(=O)C([O-])S(C)(=O)=O	1386
methyl	CCOC(=O)C(O)S(C)(=O)=O	CCOC(=O)C([O-])S(C)(=O)=O	1434
acetoxy	CC(=O)OCOC(=O)C(O)S(C)(=O)=O	CC(=O)OCOC(=O)C([O-])S(C)(=O)=O	1421
ethynyl	C#CCOC(=O)C(O)S(C)(=O)=O	C#CCOC(=O)C([O-])S(C)(=O)=O	1421
bromo	CS(=O)(=O)C(O)C(=O)OCBr	CS(=O)(=O)C([O-])C(=O)OCBr	1416
fluoro	CS(=O)(=O)C(O)C(=O)OCF	CS(=O)(=O)C([O-])C(=O)OCF	1418